Conformers (computed, gas phase, atoms numbered as in the SMILES, hydrogens last, from a machine-learned potential, ±0.4 kJ/mol)

CN(C)[C@@]1(N[C@@H](O)S[Si](C)(C)C)CN[C@@H]1NCCl

conformer	shape	energy above the lowest (kJ/mol)
1	C1-N2-C4-N5 -82°; N2-C4-N5-C6 50°; C4-N5-C6-O7 69°; N5-C6-O7-H27 57°; N5-C6-S8-Si9 168°	0.00
2	C1-N2-C4-N5 65°; N2-C4-N5-C6 53°; C4-N5-C6-O7 -57°; N5-C6-O7-H27 46°; N5-C6-S8-Si9 77°; hydrogen bond O7-H···N2 1.92 Å	7.00
3	C1-N2-C4-N5 -174°; N2-C4-N5-C6 60°; C4-N5-C6-O7 58°; N5-C6-O7-H27 -179°; N5-C6-S8-Si9 77°	11.04
4	C1-N2-C4-N5 58°; N2-C4-N5-C6 48°; C4-N5-C6-O7 80°; N5-C6-O7-H27 57°; N5-C6-S8-Si9 176°	11.55
5	C1-N2-C4-N5 -69°; N2-C4-N5-C6 98°; C4-N5-C6-O7 91°; N5-C6-O7-H27 59°; N5-C6-S8-Si9 165°; hydrogen bond N16-H···N5 2.24 Å	14.40

CN(C)[C@@]1(N[C@@H](O)S[Si](C)(C)C)CN[C@H]1NCCl

conformer	shape	energy above the lowest (kJ/mol)
1	C1-N2-C4-N5 52°; N2-C4-N5-C6 -172°; C4-N5-C6-O7 94°; N5-C6-O7-H27 45°; N5-C6-S8-Si9 -173°; hydrogen bond N16-H···N2 2.18 Å	0.00
2	C1-N2-C4-N5 56°; N2-C4-N5-C6 -176°; C4-N5-C6-O7 96°; N5-C6-O7-H27 50°; N5-C6-S8-Si9 170°	23.63
3	C1-N2-C4-N5 -71°; N2-C4-N5-C6 -178°; C4-N5-C6-O7 99°; N5-C6-O7-H27 40°; N5-C6-S8-Si9 -170°	24.49
4	C1-N2-C4-N5 37°; N2-C4-N5-C6 84°; C4-N5-C6-O7 79°; N5-C6-O7-H27 173°; N5-C6-S8-Si9 -75°	24.71
5	C1-N2-C4-N5 -51°; N2-C4-N5-C6 158°; C4-N5-C6-O7 59°; N5-C6-O7-H27 166°; N5-C6-S8-Si9 100°	33.28

CN(C)[C@@]1(C(=O)O)CCC[C@@H](CN[C@@]2(N(C)C)CCCO2)C1

conformer	shape	energy above the lowest (kJ/mol)
1	C1-N2-C4-C5 -70°; N2-C4-C5-O6 82°; C4-C5-O7-H29 174°; C10-C11-C12-N13 -56°; C11-C12-N13-C14 -69°; N2 on C4 equatorial; C5 on C4 axial; C12 on C11 equatorial	0.00
2	C1-N2-C4-C5 72°; N2-C4-C5-O6 -150°; C4-C5-O7-H29 -10°; C10-C11-C12-N13 -174°; C11-C12-N13-C14 -172°; N2 on C4 equatorial; C5 on C4 axial; C12 on C11 equatorial; hydrogen bond O7-H···N2 1.89 Å	3.38
3	C1-N2-C4-C5 -162°; N2-C4-C5-O6 -148°; C4-C5-O7-H29 -11°; C10-C11-C12-N13 -174°; C11-C12-N13-C14 93°; N2 on C4 equatorial; C5 on C4 axial; C12 on C11 equatorial; hydrogen bond O7-H···N2 1.91 Å	4.58
4	C1-N2-C4-C5 -161°; N2-C4-C5-O6 -149°; C4-C5-O7-H29 -11°; C10-C11-C12-N13 -69°; C11-C12-N13-C14 165°; N2 on C4 equatorial; C5 on C4 axial; C12 on C11 equatorial; hydrogen bond O7-H···N2 1.90 Å	6.15
5	C1-N2-C4-C5 49°; N2-C4-C5-O6 -98°; C4-C5-O7-H29 -176°; C10-C11-C12-N13 63°; C11-C12-N13-C14 -169°; N2 on C4 equatorial; C5 on C4 axial; C12 on C11 equatorial	11.66

CN(C)[C@@]1(C(=O)O)CCC[C@@H](CN[C@]2(N(C)C)CCCO2)C1

conformer	shape	energy above the lowest (kJ/mol)
1	C1-N2-C4-C5 -72°; N2-C4-C5-O6 148°; C4-C5-O7-H29 11°; C10-C11-C12-N13 65°; C11-C12-N13-C14 -176°; N2 on C4 equatorial; C5 on C4 axial; C12 on C11 equatorial; hydrogen bond O7-H···N2 1.91 Å	0.00
2	C1-N2-C4-C5 -73°; N2-C4-C5-O6 151°; C4-C5-O7-H29 7°; C10-C11-C12-N13 177°; C11-C12-N13-C14 64°; N2 on C4 equatorial; C5 on C4 axial; C12 on C11 equatorial; hydrogen bond O7-H···N2 1.90 Å	2.13
3	C1-N2-C4-C5 -78°; N2-C4-C5-O6 -98°; C4-C5-O7-H29 -175°; C10-C11-C12-N13 65°; C11-C12-N13-C14 -171°; N2 on C4 equatorial; C5 on C4 axial; C12 on C11 equatorial	5.27
4	C1-N2-C4-C5 -69°; N2-C4-C5-O6 104°; C4-C5-O7-H29 177°; C10-C11-C12-N13 -62°; C11-C12-N13-C14 173°; N2 on C4 equatorial; C5 on C4 axial; C12 on C11 equatorial	7.72
5	C1-N2-C4-C5 -69°; N2-C4-C5-O6 105°; C4-C5-O7-H29 178°; C10-C11-C12-N13 62°; C11-C12-N13-C14 159°; N2 on C4 equatorial; C5 on C4 axial; C12 on C11 equatorial	10.70

CN(C)[C@@]1(C(=O)O)CCC[C@H](CN[C@@]2(N(C)C)CCCO2)C1

conformer	shape	energy above the lowest (kJ/mol)
1	C1-N2-C4-C5 81°; N2-C4-C5-O6 -161°; C4-C5-O7-H29 -6°; C10-C11-C12-N13 172°; C11-C12-N13-C14 176°; N2 on C4 axial; C5 on C4 equatorial; C12 on C11 equatorial; hydrogen bond O7-H···N2 1.83 Å	0.00
2	C1-N2-C4-C5 -66°; N2-C4-C5-O6 0°; C4-C5-O7-H29 180°; C10-C11-C12-N13 61°; C11-C12-N13-C14 178°; N2 on C4 axial; C5 on C4 equatorial; C12 on C11 equatorial	7.07
3	C1-N2-C4-C5 165°; N2-C4-C5-O6 109°; C4-C5-O7-H29 -180°; C10-C11-C12-N13 63°; C11-C12-N13-C14 179°; N2 on C4 equatorial; C5 on C4 axial; C12 on C11 axial	12.69
4	C1-N2-C4-C5 70°; N2-C4-C5-O6 -148°; C4-C5-O7-H29 -11°; C10-C11-C12-N13 -169°; C11-C12-N13-C14 -73°; hydrogen bond O7-H···N2 1.93 Å	21.35
5	C1-N2-C4-C5 165°; N2-C4-C5-O6 111°; C4-C5-O7-H29 177°; C10-C11-C12-N13 64°; C11-C12-N13-C14 -167°; N2 on C4 equatorial; C5 on C4 axial; C12 on C11 axial	21.48

CN(C)[C@@]1(NN)CC[C@](OC(=O)c2ccccc2)(P(C)C)CS1

conformer	shape	energy above the lowest (kJ/mol)
1	C1-N2-C4-N5 -167°; N2-C4-N5-N6 59°; C4-N5-N6-H31 167°; C8-C9-O10-C11 179°; C9-O10-C11-O12 2°; N2 on C4 equatorial; N5 on C4 axial; O10 on C9 axial; P19 on C9 equatorial	0.00
2	C1-N2-C4-N5 58°; N2-C4-N5-N6 44°; C4-N5-N6-H31 95°; C8-C9-O10-C11 56°; C9-O10-C11-O12 -1°; hydrogen bond N6-H···N2 2.22 Å	11.86
3	C1-N2-C4-N5 -57°; N2-C4-N5-N6 -67°; C4-N5-N6-H31 -32°; C8-C9-O10-C11 68°; C9-O10-C11-O12 3°	16.99
4	C1-N2-C4-N5 -172°; N2-C4-N5-N6 -95°; C4-N5-N6-H31 33°; C8-C9-O10-C11 58°; C9-O10-C11-O12 -1°	21.91
5	C1-N2-C4-N5 60°; N2-C4-N5-N6 -177°; C4-N5-N6-H31 -84°; C8-C9-O10-C11 -49°; C9-O10-C11-O12 -9°	25.78